## Calculated reaction enthalpies from bond strengths (isolated molecules, 298.15 K, bond dissociation enthalpies in kcal/mol, ±0.6 kcal/mol)

CC(=O)OC(C)CC[N+](=O)[O-] + hydrogen peroxide (OO) -> methanol (CO) + CC(=O)OC(O)CC[N+](=O)[O-]
Broken: C-C in CC(=O)OC(C)CC[N+](=O)[O-] 90.6, O-O in hydrogen peroxide (OO) 50.1
Formed: C-O in methanol (CO) 91.8, C-O in CC(=O)OC(O)CC[N+](=O)[O-] 102.1
ΔH = 140.7 - 193.9 = -53.2 kcal/mol

C=CCNC(=O)NCCN + bromine (BrBr) -> NCBr + C=CCNC(=O)NCBr
Broken: C-C in C=CCNC(=O)NCCN 78.9, Br-Br in bromine (BrBr) 46.0
Formed: C-Br in NCBr 68.1, C-Br in C=CCNC(=O)NCBr 66.5
ΔH = 124.9 - 134.6 = -9.7 kcal/mol